**Calculated conformers (gas phase, atoms numbered as in the SMILES, hydrogens last, from a machine-learned potential, ±0.004 eV)**

C/N=C(/CCOC)P(C)C:

| conformer | shape | relative energy (eV) |
| --- | --- | --- |
| 1 | N2-C3-C4-C5 77°; C3-C4-C5-O6 65°; C4-C5-O6-C7 -176°; N2-C3-P8-C9 -74° | 0.000 |
| 2 | N2-C3-C4-C5 88°; C3-C4-C5-O6 175°; C4-C5-O6-C7 177°; N2-C3-P8-C9 -176° | 0.074 |
| 3 | N2-C3-C4-C5 -66°; C3-C4-C5-O6 -65°; C4-C5-O6-C7 177°; N2-C3-P8-C9 146° | 0.076 |
| 4 | N2-C3-C4-C5 4°; C3-C4-C5-O6 177°; C4-C5-O6-C7 81°; N2-C3-P8-C9 77° | 0.096 |
| 5 | N2-C3-C4-C5 88°; C3-C4-C5-O6 176°; C4-C5-O6-C7 178°; N2-C3-P8-C9 102° | 0.107 |

C/N=C(/CCOC)c1ccc(F)cc1:

| conformer | shape | relative energy (eV) |
| --- | --- | --- |
| 1 | N2-C3-C4-C5 64°; C3-C4-C5-O6 65°; C4-C5-O6-C7 -177°; N2-C3-C8-C9 55° | 0.000 |
| 2 | N2-C3-C4-C5 -116°; C3-C4-C5-O6 49°; C4-C5-O6-C7 66°; N2-C3-C8-C9 75° | 0.010 |
| 3 | N2-C3-C4-C5 128°; C3-C4-C5-O6 -56°; C4-C5-O6-C7 177°; N2-C3-C8-C9 112° | 0.014 |
| 4 | N2-C3-C4-C5 113°; C3-C4-C5-O6 75°; C4-C5-O6-C7 -174°; N2-C3-C8-C9 -58° | 0.071 |

C/N=C(/CCOC)c1ccco1:

| conformer | shape | relative energy (eV) |
| --- | --- | --- |
| 1 | N2-C3-C4-C5 -2°; C3-C4-C5-O6 -180°; C4-C5-O6-C7 -179°; N2-C3-C8-C9 16° | 0.000 |
| 2 | N2-C3-C4-C5 -111°; C3-C4-C5-O6 50°; C4-C5-O6-C7 65°; N2-C3-C8-C9 23° | 0.015 |
| 3 | N2-C3-C4-C5 -97°; C3-C4-C5-O6 -179°; C4-C5-O6-C7 -178°; N2-C3-C8-C9 1° | 0.024 |
| 4 | N2-C3-C4-C5 1°; C3-C4-C5-O6 179°; C4-C5-O6-C7 179°; N2-C3-C8-C9 -175° | 0.025 |
| 5 | N2-C3-C4-C5 117°; C3-C4-C5-O6 -59°; C4-C5-O6-C7 178°; N2-C3-C8-C9 -27° | 0.031 |

C/N=C(\CCOC)c1ccco1:

| conformer | shape | relative energy (eV) |
| --- | --- | --- |
| 1 | N2-C3-C4-C5 -102°; C3-C4-C5-O6 65°; C4-C5-O6-C7 -176°; N2-C3-C8-C9 5° | 0.000 |
| 2 | N2-C3-C4-C5 95°; C3-C4-C5-O6 -179°; C4-C5-O6-C7 -177°; N2-C3-C8-C9 -1° | 0.023 |
| 3 | N2-C3-C4-C5 95°; C3-C4-C5-O6 -178°; C4-C5-O6-C7 -75°; N2-C3-C8-C9 -2° | 0.060 |
| 4 | N2-C3-C4-C5 94°; C3-C4-C5-O6 179°; C4-C5-O6-C7 74°; N2-C3-C8-C9 0° | 0.071 |
| 5 | N2-C3-C4-C5 93°; C3-C4-C5-O6 179°; C4-C5-O6-C7 179°; N2-C3-C8-C9 178° | 0.072 |